**Calculated conformers (gas phase, atoms numbered as in the SMILES, hydrogens last, machine-learned potential, ±0.1 kcal/mol)**

C#C[C@H]1N[C@@H]2CC[C@@H]2CS1

{"conformer": "1", "shape": "differs in other angles", "relative_energy_kcal_per_mol": 0.00}
{"conformer": "2", "shape": "differs in other angles", "relative_energy_kcal_per_mol": 3.38}
{"conformer": "3", "shape": "differs in other angles", "relative_energy_kcal_per_mol": 3.40}
{"conformer": "4", "shape": "differs in other angles", "relative_energy_kcal_per_mol": 3.96}
{"conformer": "5", "shape": "differs in other angles", "relative_energy_kcal_per_mol": 5.90}

C#C[C@@H]1NC[C@@H](C(=O)c2ncncn2)CN1

{"conformer": "1", "shape": "C5-C6-C7-O8 -1°; C6-C7-C9-N10 -153°; C2 on C3 axial; C7 on C6 axial", "relative_energy_kcal_per_mol": 0.00}
{"conformer": "2", "shape": "C5-C6-C7-O8 102°; C6-C7-C9-N10 176°; C2 on C3 equatorial; C7 on C6 equatorial", "relative_energy_kcal_per_mol": 1.38}
{"conformer": "3", "shape": "C5-C6-C7-O8 -83°; C6-C7-C9-N10 -95°; C2 on C3 axial; C7 on C6 axial", "relative_energy_kcal_per_mol": 1.84}
{"conformer": "4", "shape": "C5-C6-C7-O8 105°; C6-C7-C9-N10 168°; C2 on C3 equatorial; C7 on C6 equatorial", "relative_energy_kcal_per_mol": 2.01}
{"conformer": "5", "shape": "C5-C6-C7-O8 -118°; C6-C7-C9-N10 -179°; C2 on C3 equatorial; C7 on C6 equatorial", "relative_energy_kcal_per_mol": 3.85}

C#C[C@H]1NC[C@H]([C@H](Oc2ccc(N)cc2F)[Si](C)(C)C)O1

{"conformer": "1", "shape": "C5-C6-C7-O8 -50°; C6-C7-O8-C9 160°; C7-O8-C9-C10 121°; C11-C12-N13-H31 155°; C6-C7-Si17-C18 -40°", "relative_energy_kcal_per_mol": 0.00}
{"conformer": "2", "shape": "C5-C6-C7-O8 -49°; C6-C7-O8-C9 169°; C7-O8-C9-C10 -45°; C11-C12-N13-H31 27°; C6-C7-Si17-C18 -158°", "relative_energy_kcal_per_mol": 0.54}
{"conformer": "3", "shape": "C5-C6-C7-O8 71°; C6-C7-O8-C9 80°; C7-O8-C9-C10 1°; C11-C12-N13-H31 -26°; C6-C7-Si17-C18 68°", "relative_energy_kcal_per_mol": 1.75}
{"conformer": "4", "shape": "C5-C6-C7-O8 173°; C6-C7-O8-C9 113°; C7-O8-C9-C10 -40°; C11-C12-N13-H31 -153°; C6-C7-Si17-C18 -70°", "relative_energy_kcal_per_mol": 1.87}
{"conformer": "5", "shape": "C5-C6-C7-O8 173°; C6-C7-O8-C9 113°; C7-O8-C9-C10 -41°; C11-C12-N13-H31 154°; C6-C7-Si17-C18 53°", "relative_energy_kcal_per_mol": 1.90}

C#C[C@H]1NC[C@@H]([C@H](Oc2ccc(N)cc2F)[Si](C)(C)C)O1

{"conformer": "1", "shape": "C5-C6-C7-O8 42°; C6-C7-O8-C9 118°; C7-O8-C9-C10 -47°; C11-C12-N13-H31 -154°; C6-C7-Si17-C18 65°", "relative_energy_kcal_per_mol": 0.00}
{"conformer": "2", "shape": "C5-C6-C7-O8 43°; C6-C7-O8-C9 65°; C7-O8-C9-C10 -136°; C11-C12-N13-H31 -26°; C6-C7-Si17-C18 -55°", "relative_energy_kcal_per_mol": 1.51}
{"conformer": "3", "shape": "C5-C6-C7-O8 -69°; C6-C7-O8-C9 144°; C7-O8-C9-C10 130°; C11-C12-N13-H31 -155°; C6-C7-Si17-C18 38°", "relative_energy_kcal_per_mol": 1.62}
{"conformer": "4", "shape": "C5-C6-C7-O8 44°; C6-C7-O8-C9 175°; C7-O8-C9-C10 123°; C11-C12-N13-H31 26°; C6-C7-Si17-C18 71°", "relative_energy_kcal_per_mol": 2.89}
{"conformer": "5", "shape": "C5-C6-C7-O8 -48°; C6-C7-O8-C9 -93°; C7-O8-C9-C10 -109°; C11-C12-N13-H31 -156°; C6-C7-Si17-C18 -176°", "relative_energy_kcal_per_mol": 4.96}

C#C[C@H]1NC[C@@H]([C@@H](Oc2ccc(N)cc2F)[Si](C)(C)C)O1

{"conformer": "1", "shape": "C5-C6-C7-O8 41°; C6-C7-O8-C9 -165°; C7-O8-C9-C10 -120°; C11-C12-N13-H31 -27°; C6-C7-Si17-C18 41°", "relative_energy_kcal_per_mol": 0.00}
{"conformer": "2", "shape": "C5-C6-C7-O8 40°; C6-C7-O8-C9 -118°; C7-O8-C9-C10 -35°; C11-C12-N13-H31 156°; C6-C7-Si17-C18 44°", "relative_energy_kcal_per_mol": 0.50}
{"conformer": "3", "shape": "C5-C6-C7-O8 -177°; C6-C7-O8-C9 -115°; C7-O8-C9-C10 40°; C11-C12-N13-H31 -154°; C6-C7-Si17-C18 67°", "relative_energy_kcal_per_mol": 2.50}
{"conformer": "4", "shape": "C5-C6-C7-O8 -66°; C6-C7-O8-C9 -80°; C7-O8-C9-C10 -2°; C11-C12-N13-H31 -26°; C6-C7-Si17-C18 176°", "relative_energy_kcal_per_mol": 2.86}
{"conformer": "5", "shape": "C5-C6-C7-O8 -58°; C6-C7-O8-C9 -84°; C7-O8-C9-C10 -73°; C11-C12-N13-H31 -26°; C6-C7-Si17-C18 -176°", "relative_energy_kcal_per_mol": 3.72}

C#C[C@H]1NC[C@](N)(O)S1

{"conformer": "1", "shape": "C5-C6-N7-H15 162°; C5-C6-O8-H17 -68°", "relative_energy_kcal_per_mol": 0.00}
{"conformer": "2", "shape": "C5-C6-N7-H15 -58°; C5-C6-O8-H17 -176°", "relative_energy_kcal_per_mol": 0.18}
{"conformer": "3", "shape": "C5-C6-N7-H15 -50°; C5-C6-O8-H17 166°", "relative_energy_kcal_per_mol": 0.88}
{"conformer": "4", "shape": "C5-C6-N7-H15 58°; C5-C6-O8-H17 81°", "relative_energy_kcal_per_mol": 0.98}
{"conformer": "5", "shape": "C5-C6-N7-H15 165°; C5-C6-O8-H17 -152°", "relative_energy_kcal_per_mol": 1.92}